Acidities of CN(C=O)CS(C)(=O)=O, calculated (isolated molecules, 298.15 K, ±0.5 kcal/mol):

ion formed,atom,deprotonation enthalpy (kcal/mol)
CN(C=O)[CH-]S(C)(=O)=O,C,356.0
[CH2-]S(=O)(=O)CN(C)C=O,C,358.2